Computed acidities of COC(=O)CC=CSC (gas phase, 298.15 K, machine-learned potential, ±0.5 kcal/mol):

ion formed,atom,deprotonation enthalpy (kcal/mol)
COC(=O)[CH-]C=CSC,C,349.4